A distorted molecule, calculated positions (Å) and forces (eV/Å, ±0.009). Atoms in the order of the SMILES, hydrogens last

**CC#Cc1cccc(/C=C/P(C)C)c1**

Energy above the relaxed shape: 0.539 eV

atom x y z Fx Fy Fz
C1 3.969 2.447 -3.012 1.217 -1.081 -0.789
C2 2.624 2.173 -2.569 1.946 0.530 -0.689
C3 1.530 1.946 -2.178 -2.875 -0.206 0.506
C4 0.167 1.725 -1.770 -0.085 0.132 0.041
C5 -0.943 2.365 -2.381 1.390 -0.692 0.599
C6 -2.217 2.128 -1.941 -0.977 -0.241 0.571
C7 -2.477 1.251 -0.879 4.236 -0.284 -0.194
C8 -1.356 0.580 -0.236 -1.318 0.712 -0.878
C9 -1.676 -0.386 0.854 0.517 0.748 -0.896
C10 -0.847 -1.273 1.411 1.733 0.711 -0.539
P11 -1.347 -2.313 2.768 0.252 -0.765 0.141
C12 -0.699 -3.909 2.087 -0.259 -0.210 0.142
C13 0.022 -1.982 3.961 1.676 -0.619 -2.195
C14 -0.050 0.862 -0.706 -1.071 -0.754 0.819
H15 4.405 1.520 -3.515 -0.396 1.099 0.861
H16 4.607 2.758 -2.175 -0.091 -0.232 -0.247
H17 4.026 3.219 -3.776 -0.244 0.139 0.084
H18 -0.747 3.028 -3.180 0.054 0.582 -0.684
H19 -3.045 2.648 -2.412 0.065 -0.099 0.008
H20 -3.429 1.049 -0.559 -2.190 -0.379 0.715
H21 -2.691 -0.339 1.188 -0.558 -0.062 0.212
H22 0.239 -1.266 1.072 -1.310 -0.236 0.406
H23 0.316 -3.846 1.695 0.199 0.173 0.323
H24 -0.764 -4.686 2.866 0.067 0.215 -0.392
H25 -1.300 -4.198 1.227 -0.291 -0.126 0.129
H26 1.065 -2.050 3.420 -1.889 0.120 1.115
H27 -0.040 -2.714 4.737 0.121 -0.475 0.542
H28 -0.112 -1.017 4.367 0.006 1.076 0.511
H29 0.771 0.356 -0.209 0.075 0.223 -0.224